Reaction enthalpies from bond strengths (calculated, isolated molecules, 298.15 K, bond dissociation enthalpies in kJ/mol, ±1.9 kJ/mol):

FCN=CCS + methane (C) → CCC=NCF + hydrogen sulfide (S): ΔH -7 kJ/mol
  broken: C-S in FCN=CCS 266, C-H in methane (C) 438
  formed: C-C in CCC=NCF 331, S-H in hydrogen sulfide (S) 380

C[Si](C)(C)CC(=NO)c1ccc(N)cc1 + chlorine (ClCl) → C[Si](C)(C)CC(=NO)c1ccc(N)c(Cl)c1 + hydrogen chloride (Cl): ΔH -128 kJ/mol
  broken: C-H in C[Si](C)(C)CC(=NO)c1ccc(N)cc1 473, Cl-Cl in chlorine (ClCl) 242
  formed: C-Cl in C[Si](C)(C)CC(=NO)c1ccc(N)c(Cl)c1 412, H-Cl in hydrogen chloride (Cl) 431

CSBCC=O + chloromethane (CCl) → dimethyl sulfide (CSC) + O=CCBCl: ΔH -17 kJ/mol
  broken: S-B in CSBCC=O 456, C-Cl in chloromethane (CCl) 350
  formed: S-C in dimethyl sulfide (CSC) 304, B-Cl in O=CCBCl 519